Isomers, computed (isolated molecules, 298.15 K)

C18H26BrNO4 (±1.4 kJ/mol):

isomer,relative enthalpy (kJ/mol)
C[C@H](CO[C@@]1(Br)CCO[C@@H]1C=O)c1cccc(NO)c1C(C)(C)C,0.0
C[C@H](CO[C@]1(Br)CCO[C@H]1C=O)c1cccc(NO)c1C(C)(C)C,1.5
C[C@H](CO[C@@]1(Br)CCO[C@H]1C=O)c1cccc(NO)c1C(C)(C)C,2.0
C[C@H](CO[C@]1(Br)CCO[C@@H]1C=O)c1cccc(NO)c1C(C)(C)C,2.9

C13H15F3N2O4 (±1.3 kJ/mol):

isomer,relative enthalpy (kJ/mol)
Cc1cccc2c1N[C@H](OC(F)(F)F)C[C@@H](C(=O)O)[C@H]2NO,0.0
Cc1cccc2c1N[C@H](OC(F)(F)F)C[C@H](C(=O)O)[C@H]2NO,3.0
Cc1cccc2c1N[C@H](OC(F)(F)F)C[C@@H](C(=O)O)[C@@H]2NO,3.3
Cc1cccc2c1N[C@H](OC(F)(F)F)C[C@H](C(=O)O)[C@@H]2NO,11.6

C9H15Br (±1.9 kJ/mol):

isomer,relative enthalpy (kJ/mol)
C=C(C)[C@@H]1CC[C@@H](Br)CC1,0.0
CC(C)(C)[C@H]1CCC=C1Br,23.6
Br[C@H]1CCC[C@@H](C2CC2)C1,32.9
Br[C@@H]1CC[C@@H](C2CC2)CC1,33.0
Br[C@H]1CC[C@H](C2CCC2)C1,51.5
CC(C)(C)/C(=C/Br)C1CC1,130.0

C7H8O (±0.8 kJ/mol):

isomer,relative enthalpy (kJ/mol)
C=C[C@H]1C=C1[C@H]1CO1,0.0
C=C[C@H]1C=C1[C@@H]1CO1,1.6

C12H14O3 (±3 kJ/mol):

isomer,relative enthalpy (kJ/mol)
O=C(O)[C@H]1CC[C@H](Oc2ccccc2)C1,0.0
O=C(O)C[C@H]1CC[C@@H]1Oc1ccccc1,73.5
COC(=O)[C@H]1C[C@@H]1c1ccc(OC)cc1,129.7
COc1ccc([C@H]2C[C@@H]2OC(C)=O)cc1,134.6
O=C(OO)[C@H]1CCC[C@@H]1c1ccccc1,224.6

C19H29NO3S (±4 kJ/mol):

isomer,relative enthalpy (kJ/mol)
CC(C)(C)[C@]12CCC[C@@H](S(=O)(=O)Nc3ccccc3)[C@H]1COCC2,0.0
C=C[C@H]1CC[C@]2(NC(=O)[C@@]34CCOC[C@]3(S)CO4)CCCCC[C@H]12,72.0
CC(C)(C)[C@H]1CCCC[C@H](S(=O)(=O)c2ccccc2/C=N/O)CC1,134.9

C13H22F3NO (±1.2 kJ/mol):

isomer,relative enthalpy (kJ/mol)
CN[C@H]1CCCC[C@@H]2C[C@H](OC(F)(F)F)CC[C@H]21,0.0
CN[C@H]1CCCC[C@@H]2C[C@H](OC(F)(F)F)CC[C@@H]21,2.8
CN[C@H]1CCCC[C@H]2C[C@H](OC(F)(F)F)CC[C@H]21,7.4
CN[C@H]1CCCC[C@H]2C[C@@H](OC(F)(F)F)CC[C@H]21,12.0

C13H12N2O2 (±3 kJ/mol):

isomer,relative enthalpy (kJ/mol)
CC(=O)Nc1cc2cccnc2cc1C(C)=O,0.0
N#Cc1ccc([C@H]2CC[C@@H](C(N)=O)C2=O)cc1,34.6
O=C(Nc1ccccn1)c1ccccc1CO,42.7
CC(=O)O[C@H](CCC#N)c1ccc(C#N)cc1,85.2
O/N=C(/Cc1ccncc1)Oc1ccccc1,281.3
O=[N+]([O-])c1ccc2ccc3c(c2c1)CNCC3,316.1
N#Cc1ccc(/C=N/OC(=O)CC2CC2)cc1,325.9
NCc1cccc(-c2ccc([N+](=O)[O-])cc2)c1,332.1